**Computed tautomers (isolated molecules, 298.15 K, machine-learned potential, ±2 kJ/mol)**

tautomer A: tautomer B, ΔH (A to B) (kJ/mol), ΔG (A to B) (kJ/mol)
COC(=O)C1CC(C)CO1: COC(O)=C1CC(C)CO1, 103, 102
CC(=O)C(N)C(=O)NC[N+](=O)[O-]: CC(O)C(=N)C(O)=NC=[N+]([O-])O, 121, 124
CC(=O)C(N)C(=O)NC[N+](=O)[O-]: CC(O)=C(N)C(=O)NC[N+](=O)[O-], 3, 3
CC(=O)C(N)C(=O)NC[N+](=O)[O-]: CC(=O)C(N)=C(O)NC[N+](=O)[O-], 27, 28
CC(=O)C(N)C(=O)NC[N+](=O)[O-]: CC(O)C(=N)C(=O)NC=[N+]([O-])O, 82, 81
O=C1CCC(Cl)CC1CO: OCC1=C(O)CCC(Cl)C1, 39, 37
O=C1CCC(Cl)CC1CO: OCC1CC(Cl)CC=C1O, 45, 44
CCNC(=O)CC(C)C: CCN=C(O)CC(C)C, 62, 63
CCNC(=O)CC(C)C: CCNC(O)=CC(C)C, 108, 109
COCOC(=O)C(N)C1CC1: COCOC(O)C(N)=C1CC1, 119, 118
COCOC(=O)C(N)C1CC1: COCOC(O)=C(N)C1CC1, 97, 97
COCOC(=O)C(N)C1CC1: COCOC(O)C(=N)C1CC1, 69, 69
NC(=O)CCc1cccc(O)c1: N=C(O)CC=C1C=CCC(=O)C1, 137, 136
NC(=O)CCc1cccc(O)c1: NC(=O)C=CC1=CCCC(=O)C1, 83, 77
NC(=O)CCc1cccc(O)c1: N=C(O)CCC1=CC=CC(=O)C1, 125, 123
NC(=O)CCc1cccc(O)c1: NC(O)=CCC1=CC=CC(=O)C1, 169, 166